A relaxed molecule: calculated positions (Å); atoms in the order of the SMILES, hydrogens last

31
C14H16O
C -5.069 1.079 1.088
O -4.012 0.473 0.380
C -2.886 1.317 0.316
C -1.752 0.572 -0.380
C -0.614 1.512 -0.640
C 0.622 1.331 -0.176
C 1.048 0.145 0.642
C 2.213 -0.569 -0.020
C 2.042 -1.183 -1.261
C 3.101 -1.837 -1.878
C 4.348 -1.885 -1.261
C 4.528 -1.275 -0.026
C 3.464 -0.621 0.590
C -0.093 -0.802 0.886
C -1.329 -0.622 0.420
H -4.785 1.280 2.125
H -5.908 0.389 1.074
H -5.370 2.021 0.618
H -2.569 1.610 1.325
H -3.133 2.231 -0.242
H -2.161 0.232 -1.338
H -0.832 2.391 -1.237
H 1.394 2.057 -0.407
H 1.412 0.506 1.611
H 1.071 -1.147 -1.739
H 2.955 -2.309 -2.839
H 5.172 -2.393 -1.740
H 5.493 -1.307 0.461
H 3.606 -0.147 1.553
H 0.138 -1.690 1.462
H -2.098 -1.354 0.632

Bonds of each atom but hydrogen, with their lengths:
C1: O2 1.409, H16 1.094, H17 1.086, H18 1.095
O2: C1 1.409, C3 1.409
C3: O2 1.409, C4 1.525, H19 1.097, H20 1.099
C4: C3 1.525, C5 1.499, C15 1.498, H21 1.096
C5: C4 1.499, C6 1.333, H22 1.085
C6: C5 1.333, C7 1.502, H23 1.085
C7: C6 1.502, C8 1.518, C14 1.503, H24 1.096
C8: C7 1.518, C9 1.395, C13 1.393
C9: C8 1.395, C10 1.389, H25 1.083
C10: C9 1.389, C11 1.392, H26 1.081
C11: C10 1.392, C12 1.389, H27 1.080
C12: C11 1.389, C13 1.393, H28 1.081
C13: C8 1.393, C12 1.393, H29 1.083
C14: C7 1.503, C15 1.333, H30 1.083
C15: C4 1.498, C14 1.333, H31 1.083

Double bonds: C5=C6, C14=C15
Aromatic bonds: C8:C9, C8:C13, C9:C10, C10:C11, C11:C12, C12:C13

SMILES: COC[C@H]1C=C[C@H](c2ccccc2)C=C1